**Electron affinities of radicals (computed, gas phase, 298.15 K, ±0.4 kcal/mol)**

{"radical": "COCCC[NH]", "anion": "COCCC[NH-]", "electron_affinity_kcal_per_mol": 18.2}
{"radical": "CC(C)(C)C=CCC[NH]", "anion": "CC(C)(C)C=CCC[NH-]", "electron_affinity_kcal_per_mol": 19.2}
{"radical": "N#CCCC[NH]", "anion": "N#CCCC[NH-]", "electron_affinity_kcal_per_mol": 28.9}
{"radical": "N#C[CH]CCN", "anion": "N#C[CH-]CCN", "electron_affinity_kcal_per_mol": 36.4}
{"radical": "CNC1C[C]1C#N", "anion": "CNC1C[C-]1C#N", "electron_affinity_kcal_per_mol": 45.1}
{"radical": "[O]C1COCOC1", "anion": "[O-]C1COCOC1", "electron_affinity_kcal_per_mol": 54.4}
{"radical": "C=CC(CC[O])OC=N", "anion": "C=CC(CC[O-])OC=N", "electron_affinity_kcal_per_mol": 58.6}
{"radical": "[O]Cc1ccc(C=O)o1", "anion": "O=Cc1ccc(C[O-])o1", "electron_affinity_kcal_per_mol": 59.9}
{"radical": "[C]#CC1CCC1", "anion": "[C-]#CC1CCC1", "electron_affinity_kcal_per_mol": 66.8}